Enthalpies of isomers (computed, gas phase, 298.15 K)

C8H5NO4 (±0.6 kcal/mol):

isomer,enthalpy above the lowest of these (kcal/mol)
O=C(O)C(=O)C(=O)c1ccncc1,0.0
O=C(O)c1cc(-c2ccco2)no1,25.3
O=[N+]([O-])c1ccc2cc(O)oc2c1,53.1
O=[N+]([O-])c1cc2ccc(O)cc2o1,61.2
O=CC(=O)c1ccc([N+](=O)[O-])cc1,64.0
O=Cc1ccc(C=O)c([N+](=O)[O-])c1,64.4
O=C(C(=O)[N+](=O)[O-])c1ccccc1,65.6

C5H10N2O2 (±0.4 kcal/mol):

isomer,enthalpy above the lowest of these (kcal/mol)
CCNC(=O)CC(N)=O,0.0
CC(=O)NCNC(C)=O,1.7
NC(=O)C[C@H](N)CC=O,17.4
CO/C(C)=N/CC(N)=O,23.5
NCCC(=O)NCC=O,25.5
NCCNC(=O)CC=O,26.7
CCCC(=O)O/N=C\N,50.4
CC(=O)O/N=C/N(C)C,64.1
[N-]=[N+]=CC[C@H](O)CCO,71.7
C=NOC(=O)CN(C)C,78.9
C=CC[C@H](N)C[N+](=O)[O-],101.5
CC/C=C/CN[N+](=O)[O-],112.4

C12H10F3NO2 (±0.3 kcal/mol):

isomer,enthalpy above the lowest of these (kcal/mol)
O=C1N[C@H](c2ccc(C(F)(F)F)cc2)[C@H]1[C@@H]1CO1,0.0
O=C1N[C@H](c2ccc(C(F)(F)F)cc2)[C@@H]1[C@H]1CO1,0.5
O=C1N[C@H](c2ccc(C(F)(F)F)cc2)[C@H]1[C@H]1CO1,1.2
O=C1N[C@H](c2ccc(C(F)(F)F)cc2)[C@@H]1[C@@H]1CO1,1.4

C6H7NS (±0.4 kcal/mol):

isomer,enthalpy above the lowest of these (kcal/mol)
Cc1ccnc(S)c1,0.0
Cc1ccc(S)nc1,0.9
Cc1cnccc1S,2.3
Cc1ccncc1S,2.9
Cc1cncc(S)c1,3.7
CSc1ccncc1,6.2
C=Cc1nc(C)cs1,10.9
C=C(C)c1cncs1,13.7
C=Cc1cscc1N,17.4
C=CCc1cncs1,19.6
c1csc(C2CC2)n1,21.7
c1ncc(C2CC2)s1,25.3

C11H12O2 (±0.2 kcal/mol):

isomer,enthalpy above the lowest of these (kcal/mol)
Cc1ccc([C@H]2O[C@@H]2[C@@H]2CO2)cc1,0.0
Cc1ccc([C@H]2O[C@@H]2[C@H]2CO2)cc1,0.6
Cc1ccc([C@H]2O[C@H]2[C@@H]2CO2)cc1,1.2
Cc1ccc([C@H]2O[C@H]2[C@H]2CO2)cc1,1.4

C9H8F3N7O3S (±0.3 kcal/mol):

isomer,enthalpy above the lowest of these (kcal/mol)
CS(=O)(=O)c1nc(C(N)=O)c(/N=C/c2ncn(C(F)(F)F)n2)[nH]1,0.0
CS(=O)(=O)c1nc(C(N)=O)c(/N=C\c2ncn(C(F)(F)F)n2)[nH]1,2.7

C16H27N3O2 (±0.3 kcal/mol):

isomer,enthalpy above the lowest of these (kcal/mol)
NC[C@H](CCO)c1ccc(C[C@@H]2CCN[C@H](CO)C2)cn1,0.0
NC[C@H](CCO)c1ccc(C[C@H]2CCN[C@H](CO)C2)cn1,0.9
NC[C@H](CCO)c1ccc(C[C@@H]2CCN[C@@H](CO)C2)cn1,2.8
NC[C@H](CCO)c1ccc(C[C@H]2CCN[C@@H](CO)C2)cn1,6.1

C12H21ClO5S2 (±0.3 kcal/mol):

isomer,enthalpy above the lowest of these (kcal/mol)
CS(=O)(=O)[C@H]1CC[C@H]2C[C@@H](S(C)(=O)=O)[C@](O)(Cl)C[C@@H]2C1,0.0
CS(=O)(=O)[C@H]1CC[C@H]2C[C@H](S(C)(=O)=O)[C@@](O)(Cl)C[C@@H]2C1,2.2
CS(=O)(=O)[C@H]1CC[C@H]2C[C@H](S(C)(=O)=O)[C@](O)(Cl)C[C@H]2C1,6.5
CS(=O)(=O)[C@H]1CC[C@H]2C[C@@H](S(C)(=O)=O)[C@](O)(Cl)C[C@H]2C1,8.8